Computed isomers (isolated molecules, 298.15 K)

**C10H11FO (±0.2 kcal/mol)**

| isomer | relative enthalpy (kcal/mol) |
| --- | --- |
| OC[C@H]1C[C@@H]1c1ccc(F)cc1 | 0.0 |
| OC[C@H]1C[C@H]1c1ccc(F)cc1 | 0.3 |

**C14H16F2N2O (±0.8 kcal/mol)**

| isomer | relative enthalpy (kcal/mol) |
| --- | --- |
| FC(F)c1cc2c([nH]1)CCO[C@H]2CCc1ccc[nH]1 | 0.0 |
| CN(C)c1ccc([C@H](Oc2cc[nH]c2)C(F)F)cc1 | 16.2 |

**C5H7BrO3 (±0.19 kcal/mol)**

| isomer | relative enthalpy (kcal/mol) |
| --- | --- |
| CO[C@H]1C(=O)OC[C@@H]1Br | 0.0 |
| CO[C@H]1C(=O)OC[C@H]1Br | 1.4 |

**C10H9ClN2O2 (±0.7 kcal/mol)**

| isomer | relative enthalpy (kcal/mol) |
| --- | --- |
| N#C[C@](O)(Cc1ccc(Cl)cc1)C(N)=O | 0.0 |
| N#C[C@](N)(Cc1ccc(Cl)cc1)C(=O)O | 1.8 |
| O=[N+]([O-])c1ccc(/N=C/C=C/CCl)cc1 | 88.2 |

**C8H11NO3 (±0.2 kcal/mol)**

| isomer | relative enthalpy (kcal/mol) |
| --- | --- |
| C=CCOC(=O)/C=C\NC(C)=O | 0.0 |
| C=CCOC(=O)/C=C/NC(C)=O | 5.5 |

**C8H11NO3 (±0.2 kcal/mol)**

| isomer | relative enthalpy (kcal/mol) |
| --- | --- |
| CO[C@H]1[C@H]2O[C@H](C#N)C[C@@]12OC | 0.0 |
| CO[C@H]1[C@H]2O[C@@H](C#N)C[C@@]12OC | 1.1 |

**C15H14O2S (±0.3 kcal/mol)**

| isomer | relative enthalpy (kcal/mol) |
| --- | --- |
| Cc1ccc(COC(=O)/C=C/c2cccs2)cc1 | 0.0 |
| Cc1ccc(COC(=O)/C=C\c2cccs2)cc1 | 4.3 |

**C11H23N3 (±0.2 kcal/mol)**

| isomer | relative enthalpy (kcal/mol) |
| --- | --- |
| CC(C)[C@H]1CNC[C@H]2N[C@@H](N)CC[C@@H]21 | 0.0 |
| CC(C)[C@H]1CNC[C@H]2N[C@H](N)CC[C@H]21 | 2.9 |
| CC(C)[C@H]1CNC[C@H]2N[C@@H](N)CC[C@H]21 | 8.0 |
| CC(C)[C@H]1CNC[C@@H]2N[C@H](N)CC[C@H]21 | 8.9 |